Conformers of NC(=O)/C=C/C(=O)OCCl (calculated, isolated molecules, atoms numbered as in the SMILES, hydrogens last, machine-learned potential, ±0.4 kJ/mol):

{"conformer": "1", "shape": "H11-N1-C2-O3 0°; N1-C2-C4-C5 -179°; C4-C5-C6-O7 1°; C5-C6-O8-C9 178°; C6-O8-C9-Cl10 -84°", "relative_energy_kj_per_mol": 0.0}
{"conformer": "2", "shape": "H11-N1-C2-O3 1°; N1-C2-C4-C5 -180°; C4-C5-C6-O7 1°; C5-C6-O8-C9 -180°; C6-O8-C9-Cl10 179°", "relative_energy_kj_per_mol": 6.9}
{"conformer": "3", "shape": "H11-N1-C2-O3 162°; N1-C2-C4-C5 -27°; C4-C5-C6-O7 -176°; C5-C6-O8-C9 -176°; C6-O8-C9-Cl10 84°", "relative_energy_kj_per_mol": 7.9}
{"conformer": "4", "shape": "H11-N1-C2-O3 -180°; N1-C2-C4-C5 179°; C4-C5-C6-O7 179°; C5-C6-O8-C9 180°; C6-O8-C9-Cl10 -180°", "relative_energy_kj_per_mol": 8.6}
{"conformer": "5", "shape": "H11-N1-C2-O3 8°; N1-C2-C4-C5 -28°; C4-C5-C6-O7 0°; C5-C6-O8-C9 179°; C6-O8-C9-Cl10 -179°", "relative_energy_kj_per_mol": 13.9}